A relaxed molecule: calculated positions (Å); atoms in the order of the SMILES, hydrogens last

Positions:
C1 2.358 -0.009 -2.745
C2 1.440 -0.737 -1.876
C3 0.686 -1.315 -1.133
C4 -0.229 -1.926 -0.170
C5 -0.429 -1.017 1.026
N6 -1.088 0.063 1.098
C7 -1.760 0.563 -0.082
C8 -1.481 2.060 -0.223
C9 -0.077 2.336 -0.524
N10 1.028 2.553 -0.783
O11 0.224 -1.500 2.095
C12 0.177 -0.686 3.267
H13 3.379 -0.359 -2.602
H14 2.093 -0.145 -3.792
H15 2.320 1.053 -2.507
H16 0.170 -2.872 0.191
H17 -1.192 -2.128 -0.638
H18 -2.836 0.444 0.054
H19 -1.471 0.060 -1.007
H20 -2.090 2.482 -1.023
H21 -1.740 2.564 0.706
H22 0.764 -1.216 4.008
H23 0.603 0.293 3.061
H24 -0.850 -0.560 3.602

Bonds of each atom but hydrogen, with their lengths:
C1: C2 1.459, H13 1.089, H14 1.089, H15 1.089
C2: C1 1.459, C3 1.206
C3: C2 1.206, C4 1.462
C4: C3 1.462, C5 1.515, H16 1.088, H17 1.090
C5: C4 1.515, N6 1.267, O11 1.343
N6: C5 1.267, C7 1.447
C7: N6 1.447, C8 1.529, H18 1.091, H19 1.092
C8: C7 1.529, C9 1.462, H20 1.090, H21 1.088
C9: C8 1.462, N10 1.156
N10: C9 1.156
O11: C5 1.343, C12 1.428
C12: O11 1.428, H22 1.084, H23 1.087, H24 1.088

Double bond: C5=N6
Triple bonds: C2#C3, C9#N10

C5=N6 E: O11 and C7 on opposite sides

SMILES: CC#CC/C(=N\CCC#N)OC